## Calculated geometry (isolated molecules, Å, at the energy minimum)

### CC(=O)C/C=C\[C@@H]1C[C@H]1[SiH3], C8H14OSi

24
CC(=O)C/C=C\[C@@H]1C[C@H]1[SiH3]
H -1.006 -2.736 1.556
H 0.052 1.738 -0.138
H -2.459 -0.669 -0.235
H -1.034 -0.421 3.130
H 3.121 0.010 -1.509
H 0.419 -0.841 0.851
C 2.159 0.239 -1.054
C 1.960 1.746 -1.123
H -1.573 -2.964 -0.159
H -3.409 -0.322 2.747
O 2.555 2.424 -1.929
H 1.393 2.293 0.853
C 1.049 -0.434 -1.812
Si -2.085 0.008 2.182
C -0.347 -1.149 0.153
H -1.999 1.471 2.001
C 0.967 2.330 -0.152
C -1.225 -2.281 0.601
H 1.128 -0.392 -2.891
C -1.787 -0.880 0.588
H 0.750 3.360 -0.413
C -0.030 -1.018 -1.278
H 2.172 -0.081 -0.013
H -0.770 -1.434 -1.955

Rotational constants (GHz): 1.849, 0.574, 0.465

### CC(=O)C/C=C/[C@@H]1C[C@@H]1c1ccc(Cl)cc1, C14H15ClO

31
CC(=O)C/C=C/[C@@H]1C[C@@H]1c1ccc(Cl)cc1
C 1.386 0.295 0.844
C 2.022 -0.943 0.854
H 0.770 -2.851 -1.266
C 0.344 -1.081 -2.393
C -0.085 -2.241 -1.537
C -0.158 2.938 0.656
C 1.508 -1.960 1.642
H -2.337 2.644 0.679
O 1.488 -0.927 -2.762
H -0.815 -2.841 -2.082
C -1.532 1.208 -0.727
C -1.411 2.163 0.392
C -0.504 1.812 1.583
H -0.261 3.944 1.032
C 0.375 -1.757 2.421
Cl 2.276 -3.513 1.644
H -1.136 -0.358 2.992
H 0.227 1.675 -1.776
H 1.803 1.080 0.230
H -0.524 0.325 -3.733
C -0.731 -0.056 -2.734
H -0.576 -1.867 -0.636
H 2.897 -1.117 0.246
C 0.240 0.528 1.602
H -2.400 0.556 -0.694
H -1.718 -0.517 -2.713
H -0.911 2.098 2.545
C -0.249 -0.517 2.392
C -0.650 1.042 -1.714
H -0.010 -2.560 3.032
H 0.672 2.800 -0.019

Rotational constants (GHz): 0.615, 0.390, 0.275

### CC(=O)C/C=C\[C@@H]1C[C@H]1c1ccc(Cl)cc1, C14H15ClO

31
CC(=O)C/C=C\[C@@H]1C[C@H]1c1ccc(Cl)cc1
C -1.526 0.161 1.883
Cl -2.946 -3.346 -3.253
O -1.373 0.892 4.149
C 1.562 0.582 0.147
C -0.065 -0.219 -1.710
C 0.263 -1.577 -1.674
H 1.009 -0.497 2.599
C -0.796 0.522 3.151
C 0.838 0.826 -1.174
C -1.844 -2.147 -2.665
H 1.355 2.528 3.000
H -1.094 0.689 1.033
H 1.407 -0.410 0.549
H 1.989 2.635 0.724
H 2.932 1.534 -1.309
H -1.578 1.192 -2.276
H 1.078 0.384 4.137
H 2.734 -0.263 -1.543
H 0.483 1.838 -1.316
C -1.303 0.146 -2.239
C -0.618 -2.541 -2.145
C 0.723 0.422 3.110
H -0.360 -3.589 -2.113
H -2.580 0.398 1.981
C -2.195 -0.807 -2.717
C 1.284 1.626 2.405
C 1.637 1.686 1.116
H 1.216 -1.897 -1.273
C 2.329 0.654 -1.141
H -3.152 -0.515 -3.125
H -1.406 -0.906 1.688

Rotational constants (GHz): 0.745, 0.232, 0.194

### CC(=O)C/C=C/[C@@H]1C[C@@H]1c1ccc(N)cc1, C14H17NO

33
CC(=O)C/C=C/[C@@H]1C[C@@H]1c1ccc(N)cc1
C -1.339 -0.926 -1.664
H 1.442 3.829 1.606
H -2.663 -1.324 0.748
C -0.676 -1.956 -1.136
C 1.351 -0.599 1.737
H -0.043 -0.671 -3.341
C 2.022 0.615 1.744
C -0.707 0.522 1.298
H -2.683 -2.953 1.544
H -1.658 0.055 -3.547
C -0.351 1.212 -2.333
C -0.045 1.744 1.294
H 0.238 -2.283 -1.624
H -0.599 2.653 1.099
C -1.015 -2.665 0.113
C 1.330 1.806 1.512
H -1.775 0.517 1.134
H 1.306 0.471 -1.212
H 1.723 1.111 -2.799
C -2.101 -2.199 1.035
C -0.677 -2.010 1.463
C -0.026 -0.675 1.508
H 2.869 3.055 1.952
H 1.909 -1.511 1.910
H -2.254 -0.570 -1.204
H 3.090 0.642 1.916
H -0.312 -2.706 2.207
O -1.101 2.158 -2.236
H -0.838 -3.732 0.091
H 1.325 2.232 -1.470
N 2.015 3.022 1.420
C 1.094 1.273 -1.922
C -0.850 -0.134 -2.842

Rotational constants (GHz): 0.618, 0.523, 0.337

### CC(=O)C/C=C\[C@@H]1C[C@H]1c1ccc(N)cc1, C14H17NO

33
CC(=O)C/C=C\[C@@H]1C[C@H]1c1ccc(N)cc1
H 1.989 3.020 3.726
H 1.736 -0.653 -0.836
C -1.131 -1.553 -2.374
H -2.106 -1.169 -2.649
H 1.246 2.647 2.144
C -1.578 2.072 2.019
H 1.749 -4.897 -2.725
H 2.318 -2.955 -1.410
C -0.926 1.222 3.073
C -0.802 -2.861 -2.707
H 1.958 1.356 3.100
C -1.292 2.062 0.712
C -0.301 1.216 0.032
H -1.519 -3.481 -3.229
H 0.260 -5.107 -3.425
O -0.163 2.492 4.945
H -2.325 2.769 2.376
N 0.762 -4.719 -2.643
H 0.118 2.744 -1.522
H -0.426 0.363 2.624
H -1.841 2.743 0.068
H -1.590 0.966 -1.738
H 1.427 1.486 -1.350
C -0.237 -0.726 -1.696
C 1.408 2.297 3.163
H 0.287 0.550 0.649
C 0.089 2.049 3.847
C 0.391 1.750 -1.197
C 1.347 -2.565 -1.687
C 1.008 -1.260 -1.361
H -1.670 0.865 3.783
C 0.445 -3.385 -2.368
C -0.629 0.661 -1.345

Rotational constants (GHz): 1.093, 0.202, 0.191

### CC(=O)N[C@@H]1C[C@@H]1/C=C/B(O)O, C7H12BNO3

24
CC(=O)N[C@@H]1C[C@@H]1/C=C/B(O)O
H -0.456 1.845 1.342
C 1.266 0.518 0.898
H -3.771 -0.737 0.504
O -2.300 -0.126 2.838
H 2.301 0.425 1.197
C 1.983 0.425 -1.489
C -3.192 -1.468 1.068
H 3.495 0.361 -3.640
C 0.360 1.316 1.811
H 0.685 -0.683 2.671
C -2.097 -0.741 1.810
H 0.798 1.798 2.670
B 1.650 0.472 -3.005
H 0.272 0.601 -4.354
H -0.729 -1.405 0.438
C 0.271 -0.169 1.813
H -2.812 -2.218 0.377
H 0.002 0.677 -0.873
H -3.852 -1.935 1.792
O 2.605 0.419 -3.985
N -0.867 -0.787 1.218
O 0.348 0.567 -3.398
C 1.030 0.544 -0.551
H 3.010 0.302 -1.152

Rotational constants (GHz): 1.720, 0.384, 0.330